# Computed reaction enthalpies from bond strengths (gas phase, 298.15 K, bond dissociation enthalpies in kJ/mol, ±2 kJ/mol)

COC1COC(S)C1 + water, O -> COC1COC(O)C1 + hydrogen sulfide, S
Broken: C-S in COC1COC(S)C1 300.4, O-H in water, O 496.4
Formed: C-O in COC1COC(O)C1 417.4, S-H in hydrogen sulfide, S 380.5
ΔH = 796.8 - 797.9 = -1.1 kJ/mol